## Calculated bond dissociation enthalpy by substituent (isolated molecules, 298.15 K, ±0.5 kcal/mol)

substituent	molecule	product	bond dissociation enthalpy (kcal/mol)
tert-butyl	CC(C)(C)c1ccc(S)nn1	CC(C)(C)c1c[c]c(S)nn1 + [H]	111.0
isopropyl	CC(C)c1ccc(S)nn1	CC(C)c1c[c]c(S)nn1 + [H]	111.1
dimethylamino	CN(C)c1ccc(S)nn1	CN(C)c1c[c]c(S)nn1 + [H]	111.2
ethyl	CCc1ccc(S)nn1	CCc1c[c]c(S)nn1 + [H]	111.2
methyl	Cc1ccc(S)nn1	Cc1c[c]c(S)nn1 + [H]	111.3
aminomethyl	NCc1ccc(S)nn1	NCc1c[c]c(S)nn1 + [H]	111.3
cyclopropyl	Sc1ccc(C2CC2)nn1	Sc1[c]cc(C2CC2)nn1 + [H]	111.3
phenyl	Sc1ccc(-c2ccccc2)nn1	Sc1[c]cc(-c2ccccc2)nn1 + [H]	111.4
benzyl	Sc1ccc(Cc2ccccc2)nn1	Sc1[c]cc(Cc2ccccc2)nn1 + [H]	111.4
H	Sc1cccnn1	Sc1[c]ccnn1 + [H]	111.4
vinyl	C=Cc1ccc(S)nn1	C=Cc1c[c]c(S)nn1 + [H]	111.5
amino	Nc1ccc(S)nn1	Nc1c[c]c(S)nn1 + [H]	111.6
ethynyl	C#Cc1ccc(S)nn1	C#Cc1c[c]c(S)nn1 + [H]	111.6
methylthio	CSc1ccc(S)nn1	CSc1c[c]c(S)nn1 + [H]	111.7
acetyl	CC(=O)c1ccc(S)nn1	CC(=O)c1c[c]c(S)nn1 + [H]	111.8
bromo	Sc1ccc(Br)nn1	Sc1[c]cc(Br)nn1 + [H]	111.8
mercapto	Sc1ccc(S)nn1	Sc1[c]cc(S)nn1 + [H]	111.8
methoxy	COc1ccc(S)nn1	COc1c[c]c(S)nn1 + [H]	111.9
methoxycarbonyl	COC(=O)c1ccc(S)nn1	COC(=O)c1c[c]c(S)nn1 + [H]	111.9
chloro	Sc1ccc(Cl)nn1	Sc1[c]cc(Cl)nn1 + [H]	111.9
formyl	O=Cc1ccc(S)nn1	O=Cc1c[c]c(S)nn1 + [H]	112.0
acetoxy	CC(=O)Oc1ccc(S)nn1	CC(=O)Oc1c[c]c(S)nn1 + [H]	112.1
hydroxymethyl	OCc1ccc(S)nn1	OCc1c[c]c(S)nn1 + [H]	112.1
acetamido	CC(=O)Nc1ccc(S)nn1	CC(=O)Nc1c[c]c(S)nn1 + [H]	112.2
carbamoyl	NC(=O)c1ccc(S)nn1	NC(=O)c1c[c]c(S)nn1 + [H]	112.2
hydroxy	Oc1ccc(S)nn1	Oc1c[c]c(S)nn1 + [H]	112.2
fluoro	Fc1ccc(S)nn1	Fc1c[c]c(S)nn1 + [H]	112.3
cyano	N#Cc1ccc(S)nn1	N#Cc1c[c]c(S)nn1 + [H]	112.3
methylsulfonyl	CS(=O)(=O)c1ccc(S)nn1	CS(=O)(=O)c1c[c]c(S)nn1 + [H]	112.3
trifluoromethyl	FC(F)(F)c1ccc(S)nn1	FC(F)(F)c1c[c]c(S)nn1 + [H]	112.3
carboxy	O=C(O)c1ccc(S)nn1	O=C(O)c1c[c]c(S)nn1 + [H]	112.7
nitro	O=[N+]([O-])c1ccc(S)nn1	O=[N+]([O-])c1c[c]c(S)nn1 + [H]	112.8